Reaction thermochemistry (computed, gas phase, 298.15 K, ±0.8 kcal/mol)

reaction	type	ΔH (kcal/mol)
CN(C)C1(Cl)CC(S(C)(=O)=O)CO1 + Cl (hydrogen chloride) -> CN(C)C1CC(S(C)(=O)=O)CO1 + ClCl (chlorine)	reverse of the chlorination of a saturated carbon	37.8
CN(C)C1CC(Cl)(S(C)(=O)=O)CO1 + Cl (hydrogen chloride) -> CN(C)C1CC(S(C)(=O)=O)CO1 + ClCl (chlorine)	reverse of the chlorination of a saturated carbon	27.0